Reaction enthalpies from bond strengths, computed (isolated molecules, 298.15 K, bond dissociation enthalpies in kJ/mol, from a machine-learned potential, ±2 kJ/mol):

CS(=O)(=O)CC=NCF + OO → CS(=O)(=O)CC(O)=NCF + O
Broken: C-H in CS(=O)(=O)CC=NCF 422.1, O-O in OO 209.5
Formed: C-O in CS(=O)(=O)CC(O)=NCF 453.3, H-O in O 496.4
ΔH = 631.6 - 949.7 = -318.1 kJ/mol

CSCC=NCC(=O)O + [H][H] → CC=NCC(=O)O + CS
Broken: C-S in CSCC=NCC(=O)O 261.8, H-H in [H][H] 435.4
Formed: C-H in CC=NCC(=O)O 381.1, S-H in CS 360.3
ΔH = 697.2 - 741.4 = -44.2 kJ/mol